# Electron affinities of radicals (computed, gas phase, 298.15 K, machine-learned potential, ±0.4 kcal/mol)

| radical | anion | electron affinity (kcal/mol) |
| --- | --- | --- |
| N#C[CH]CC(F)F | N#C[CH-]CC(F)F | 43.2 |
| CC[N]CO | CC[N-]CO | 28.6 |
| CCNC[O] | CCNC[O-] | 46.0 |